## Reaction thermochemistry (computed, isolated molecules, 298.15 K, from a machine-learned potential, ±3 kJ/mol)

reaction,reaction enthalpy (kJ/mol),Gibbs energy of reaction (kJ/mol)
O=C1CC(c2ccc([N+](=O)[O-])o2)C(=O)O1 + O ⇌ O=C1CC(c2ccco2)C(=O)O1 + O[N+](=O)[O-],102,95
O=C1CC(c2cc([N+](=O)[O-])co2)C(=O)O1 + O ⇌ O=C1CC(c2ccco2)C(=O)O1 + O[N+](=O)[O-],107,101
O=C1CC(c2cc(Cl)co2)C(=O)O1 + Cl ⇌ O=C1CC(c2ccco2)C(=O)O1 + ClCl,106,103
O=C1OC(=O)C(c2ccco2)C1Cl + Cl ⇌ O=C1CC(c2ccco2)C(=O)O1 + ClCl,99,96
O=C1OC(=O)C(c2cccs2)C1Cl + Cl ⇌ O=C1CC(c2cccs2)C(=O)O1 + ClCl,99,97
O=C1CC(c2sccc2Cl)C(=O)O1 + Cl ⇌ O=C1CC(c2cccs2)C(=O)O1 + ClCl,120,117
O=C1CC(Cl)(c2cccs2)C(=O)O1 + Cl ⇌ O=C1CC(c2cccs2)C(=O)O1 + ClCl,107,103
O=C1CC(c2ccc([N+](=O)[O-])s2)C(=O)O1 + O ⇌ O=C1CC(c2cccs2)C(=O)O1 + O[N+](=O)[O-],106,99